Bonds broken and formed (calculated, gas phase, 298.15 K, bond dissociation enthalpies in kJ/mol, ±2 kJ/mol)

CCC(N)(C#N)c1ccc(C)cc1 + OO → CCC(N)(O)c1ccc(C)cc1 + N#CO; broken C-C in CCC(N)(C#N)c1ccc(C)cc1 427, O-O in OO 210; formed C-O in CCC(N)(O)c1ccc(C)cc1 354, C-O in N#CO 492; ΔH 637 - 846 = -209 kJ/mol

Cc1csc(N)n1 + S → CS + Nc1nccs1; broken C-C in Cc1csc(N)n1 447, S-H in S 380; formed C-S in CS 311, C-H in Nc1nccs1 478; ΔH 827 - 789 = 38 kJ/mol